## Calculated isomers (isolated molecules, 298.15 K, machine-learned potential, ±0.3 kcal/mol)

### C4H9N3O

| isomer | ΔH relative to the lowest isomer listed (kcal/mol) |
| --- | --- |
| C/N=C(\CN)C(N)=O | 15.8 |
| COC[C@@H](C)N=[N+]=[N-] | 66.3 |
| N/C=N\C(=O)CCN | 10.7 |
| CC(=O)NCC(=N)N | 0.0 |
| CC(=O)N/C=N/CN | 11.4 |
| CC[C@@H](O)CN=[N+]=[N-] | 55.4 |
| N=C(CCN)C(N)=O | 8.2 |
| N[C@@H]1CC(=O)N(N)C1 | 25.5 |

### C6H10F3N

| isomer | ΔH relative to the lowest isomer listed (kcal/mol) |
| --- | --- |
| C[C@@H]1C[C@@H](C(F)(F)F)CN1 | 0.0 |
| C[C@@H]1C[C@H](C(F)(F)F)CN1 | 0.6 |

### C9H12F3N5O

| isomer | ΔH relative to the lowest isomer listed (kcal/mol) |
| --- | --- |
| FC(F)(F)O[C@@H]1CCN[C@@H](/N=N/c2ccn[nH]2)C1 | 0.0 |
| FC(F)(F)O[C@@H]1CCN[C@H](/N=N/c2ccn[nH]2)C1 | 1.8 |